## Conformers, calculated (isolated molecules, atoms numbered as in the SMILES, hydrogens last, machine-learned potential, ±0.4 kJ/mol)

### NCC/N=C/CO

conformer,shape,energy above the lowest (kJ/mol)
1,H8-N1-C2-C3 70°; N1-C2-C3-N4 -64°; C2-C3-N4-C5 117°; N4-C5-C6-O7 1°; C5-C6-O7-H17 -3°; hydrogen bond O7-H···N4 2.03 Å,0.0
2,H8-N1-C2-C3 -64°; N1-C2-C3-N4 -62°; C2-C3-N4-C5 -123°; N4-C5-C6-O7 0°; C5-C6-O7-H17 2°; hydrogen bond O7-H···N4 2.04 Å,4.4
3,H8-N1-C2-C3 -172°; N1-C2-C3-N4 -176°; C2-C3-N4-C5 -122°; N4-C5-C6-O7 -1°; C5-C6-O7-H17 1°; hydrogen bond O7-H···N4 2.03 Å,6.5
4,H8-N1-C2-C3 60°; N1-C2-C3-N4 -176°; C2-C3-N4-C5 -118°; N4-C5-C6-O7 0°; C5-C6-O7-H17 -1°; hydrogen bond O7-H···N4 2.04 Å,6.8

17
NCC/N=C/CO conformer 1, 0.0 kJ/mol
N -0.720 1.508 -1.461
C -0.512 0.163 -1.988
C -0.726 -0.855 -0.882
N 0.278 -0.667 0.150
C -0.109 -0.344 1.311
C 0.907 -0.122 2.389
O 2.216 -0.289 1.918
H 0.033 1.746 -0.828
H -0.694 2.188 -2.209
H -1.250 -0.016 -2.770
H 0.481 0.007 -2.421
H -0.604 -1.859 -1.289
H -1.739 -0.748 -0.482
H -1.164 -0.222 1.570
H 0.777 0.887 2.792
H 0.703 -0.820 3.208
H 2.121 -0.557 0.993

17
NCC/N=C/CO conformer 2, 4.4 kJ/mol
N -1.562 1.572 1.464
C -1.264 1.622 0.041
C -1.088 0.269 -0.641
N 0.030 -0.446 -0.053
C 0.969 -0.825 -0.812
C 2.145 -1.551 -0.234
O 2.031 -1.720 1.152
H -2.458 1.128 1.617
H -0.873 1.000 1.933
H -2.064 2.165 -0.462
H -0.351 2.203 -0.095
H -0.954 0.407 -1.722
H -1.987 -0.330 -0.481
H 0.964 -0.651 -1.892
H 2.231 -2.523 -0.731
H 3.054 -0.990 -0.472
H 1.178 -1.330 1.387

17
NCC/N=C/CO conformer 3, 6.5 kJ/mol
N 1.141 -0.524 -2.854
C 0.508 0.205 -1.758
C 0.203 -0.764 -0.629
N -0.516 -0.090 0.434
C -0.017 -0.096 1.597
C -0.739 0.594 2.713
O -1.928 1.192 2.276
H 1.469 0.117 -3.563
H 0.469 -1.132 -3.302
H 1.208 0.959 -1.399
H -0.416 0.723 -2.034
H -0.441 -1.559 -1.013
H 1.134 -1.223 -0.279
H 0.930 -0.593 1.832
H -0.948 -0.141 3.498
H -0.074 1.345 3.150
H -1.983 0.988 1.332

17
NCC/N=C/CO conformer 4, 6.8 kJ/mol
N -1.343 1.492 2.465
C -1.198 0.725 1.237
C 0.181 0.812 0.589
N 0.192 0.087 -0.667
C 0.965 -0.907 -0.785
C 0.974 -1.689 -2.063
O 0.076 -1.168 -3.004
H -1.176 2.475 2.293
H -0.666 1.195 3.155
H -1.424 -0.319 1.454
H -1.945 1.066 0.521
H 0.406 1.859 0.376
H 0.943 0.435 1.284
H 1.641 -1.230 0.013
H 1.991 -1.687 -2.468
H 0.724 -2.731 -1.834
H -0.344 -0.414 -2.567

### NCC/N=C\CO

conformer,shape,energy above the lowest (kJ/mol)
1,H8-N1-C2-C3 82°; N1-C2-C3-N4 -60°; C2-C3-N4-C5 100°; N4-C5-C6-O7 -17°; C5-C6-O7-H17 -45°; hydrogen bond O7-H···N1 1.90 Å,0.0
2,H8-N1-C2-C3 -173°; N1-C2-C3-N4 -63°; C2-C3-N4-C5 115°; N4-C5-C6-O7 -173°; C5-C6-O7-H17 75°,13.4
3,H8-N1-C2-C3 -71°; N1-C2-C3-N4 64°; C2-C3-N4-C5 -113°; N4-C5-C6-O7 -176°; C5-C6-O7-H17 69°,13.8
4,H8-N1-C2-C3 -61°; N1-C2-C3-N4 63°; C2-C3-N4-C5 -173°; N4-C5-C6-O7 -174°; C5-C6-O7-H17 68°,14.0
5,H8-N1-C2-C3 -65°; N1-C2-C3-N4 64°; C2-C3-N4-C5 -142°; N4-C5-C6-O7 -58°; C5-C6-O7-H17 -58°,19.3

17
NCC/N=C\CO conformer 1, 0.0 kJ/mol
N -0.167 1.671 0.250
C 0.985 1.354 -0.606
C 1.025 -0.136 -0.914
N 1.147 -0.885 0.331
C 0.133 -1.422 0.878
C -1.338 -1.466 0.517
O -1.822 -0.539 -0.414
H 0.066 1.465 1.214
H -0.374 2.659 0.210
H 1.931 1.653 -0.149
H 0.875 1.899 -1.542
H 0.155 -0.419 -1.502
H 1.926 -0.338 -1.493
H 0.338 -1.972 1.799
H -1.876 -1.391 1.471
H -1.551 -2.466 0.130
H -1.454 0.334 -0.180

17
NCC/N=C\CO conformer 2, 13.4 kJ/mol
N -1.806 0.803 0.179
C -1.076 0.888 1.443
C 0.351 0.414 1.235
N 0.330 -0.986 0.838
C 0.742 -1.298 -0.322
C 1.284 -0.391 -1.406
O 1.484 -1.104 -2.614
H -2.719 1.226 0.273
H -1.963 -0.171 -0.045
H -1.528 0.299 2.247
H -1.056 1.931 1.759
H 0.891 0.476 2.180
H 0.844 1.071 0.513
H 0.714 -2.353 -0.598
H 2.261 -0.006 -1.115
H 0.618 0.462 -1.551
H 0.629 -1.260 -3.017

17
NCC/N=C\CO conformer 3, 13.8 kJ/mol
N -1.399 0.290 1.483
C -0.545 -0.862 1.764
C 0.351 -1.131 0.567
N 1.232 0.012 0.376
C 1.085 0.730 -0.661
C 0.111 0.550 -1.805
O 0.320 1.523 -2.814
H -0.836 1.131 1.478
H -2.083 0.407 2.218
H 0.084 -0.735 2.651
H -1.182 -1.731 1.923
H 0.980 -1.997 0.781
H -0.277 -1.357 -0.298
H 1.732 1.602 -0.760
H 0.179 -0.461 -2.214
H -0.907 0.691 -1.445
H 1.156 1.339 -3.245

17
NCC/N=C\CO conformer 4, 14.0 kJ/mol
N -1.823 1.841 -0.909
C -0.572 2.080 -0.199
C -0.043 0.761 0.320
N 0.259 -0.117 -0.809
C 0.590 -1.314 -0.549
C 0.710 -1.937 0.818
O 1.220 -3.255 0.764
H -1.636 1.221 -1.687
H -2.180 2.702 -1.299
H -0.769 2.743 0.644
H 0.204 2.544 -0.818
H -0.797 0.307 0.970
H 0.862 0.928 0.912
H 0.807 -1.978 -1.385
H -0.279 -2.011 1.271
H 1.313 -1.298 1.470
H 2.136 -3.217 0.486

### NCC/N=C/Cc1ccccc1

conformer,shape,energy above the lowest (kJ/mol)
1,H13-N1-C2-C3 -175°; N1-C2-C3-N4 63°; C2-C3-N4-C5 129°; N4-C5-C6-C7 -114°; C5-C6-C7-C8 66°,0.0
2,H13-N1-C2-C3 56°; N1-C2-C3-N4 -65°; C2-C3-N4-C5 -128°; N4-C5-C6-C7 -118°; C5-C6-C7-C8 -103°,0.0
3,H13-N1-C2-C3 174°; N1-C2-C3-N4 -64°; C2-C3-N4-C5 -132°; N4-C5-C6-C7 109°; C5-C6-C7-C8 -65°,0.1
4,H13-N1-C2-C3 -49°; N1-C2-C3-N4 61°; C2-C3-N4-C5 123°; N4-C5-C6-C7 114°; C5-C6-C7-C8 -64°,0.3
5,H13-N1-C2-C3 51°; N1-C2-C3-N4 -61°; C2-C3-N4-C5 -130°; N4-C5-C6-C7 111°; C5-C6-C7-C8 -68°,0.9